Conformers, computed (isolated molecules, atoms numbered as in the SMILES, hydrogens last, ±0.1 kcal/mol)

**CS(=O)(=O)/C=C(/O)CCN**

conformer  shape                                                                                                                            energy above the lowest (kcal/mol)
1          C1-S2-C5-C6 96°; C5-C6-O7-H15 -168°; C5-C6-C8-C9 131°; C6-C8-C9-N10 66°; C8-C9-N10-H20 -166°; hydrogen bond O7-H···N10 1.79 Å    0.00
2          C1-S2-C5-C6 104°; C5-C6-O7-H15 -167°; C5-C6-C8-C9 130°; C6-C8-C9-N10 67°; C8-C9-N10-H20 76°; hydrogen bond O7-H···N10 1.79 Å     0.03
3          C1-S2-C5-C6 109°; C5-C6-O7-H15 175°; C5-C6-C8-C9 -138°; C6-C8-C9-N10 -66°; C8-C9-N10-H20 169°; hydrogen bond O7-H···N10 1.78 Å   0.35
4          C1-S2-C5-C6 -177°; C5-C6-O7-H15 170°; C5-C6-C8-C9 -133°; C6-C8-C9-N10 -66°; C8-C9-N10-H20 167°; hydrogen bond O7-H···N10 1.80 Å  1.99
5          C1-S2-C5-C6 87°; C5-C6-O7-H15 -2°; C5-C6-C8-C9 108°; C6-C8-C9-N10 -60°; C8-C9-N10-H20 -46°                                       4.68

**CS(=O)(=O)/C=C(\O)CCN**

conformer  shape                                                                                                                         energy above the lowest (kcal/mol)
1          C1-S2-C5-C6 109°; C5-C6-O7-H15 3°; C5-C6-C8-C9 -105°; C6-C8-C9-N10 68°; C8-C9-N10-H20 -67°; hydrogen bond O7-H···O4 1.74 Å    0.00
2          C1-S2-C5-C6 -106°; C5-C6-O7-H15 -3°; C5-C6-C8-C9 116°; C6-C8-C9-N10 -62°; C8-C9-N10-H20 -57°; hydrogen bond O7-H···O3 1.74 Å  0.42
3          C1-S2-C5-C6 111°; C5-C6-O7-H15 4°; C5-C6-C8-C9 119°; C6-C8-C9-N10 -62°; C8-C9-N10-H20 -56°; hydrogen bond O7-H···O4 1.74 Å    0.79
4          C1-S2-C5-C6 -106°; C5-C6-O7-H15 -4°; C5-C6-C8-C9 117°; C6-C8-C9-N10 180°; C8-C9-N10-H20 173°; hydrogen bond O7-H···O3 1.74 Å  1.06
5          C1-S2-C5-C6 -108°; C5-C6-O7-H15 -3°; C5-C6-C8-C9 -112°; C6-C8-C9-N10 180°; C8-C9-N10-H20 70°; hydrogen bond O7-H···O4 1.74 Å  1.19

**CS(=O)(=O)/C=C(/O)COc1ccccc1**

conformer  shape                                                                                            energy above the lowest (kcal/mol)
1          C1-S2-C5-C6 110°; C5-C6-O7-H20 177°; C5-C6-C8-O9 -172°; C6-C8-O9-C10 -176°; C8-O9-C10-C11 -1°    0.00
2          C1-S2-C5-C6 105°; C5-C6-O7-H20 176°; C5-C6-C8-O9 -168°; C6-C8-O9-C10 -179°; C8-O9-C10-C11 -180°  0.03
3          C1-S2-C5-C6 -95°; C5-C6-O7-H20 171°; C5-C6-C8-O9 -151°; C6-C8-O9-C10 81°; C8-O9-C10-C11 -179°    0.18
4          C1-S2-C5-C6 104°; C5-C6-O7-H20 177°; C5-C6-C8-O9 -163°; C6-C8-O9-C10 85°; C8-O9-C10-C11 165°     0.50

**CS(=O)(=O)/C=C(\O)COc1ccccc1**

conformer  shape                                                                                                                      energy above the lowest (kcal/mol)
1          C1-S2-C5-C6 110°; C5-C6-O7-H20 2°; C5-C6-C8-O9 16°; C6-C8-O9-C10 74°; C8-O9-C10-C11 1°; hydrogen bond O7-H···O3 1.74 Å     0.00
2          C1-S2-C5-C6 -111°; C5-C6-O7-H20 -2°; C5-C6-C8-O9 5°; C6-C8-O9-C10 85°; C8-O9-C10-C11 -12°; hydrogen bond O7-H···O3 1.73 Å  0.46
3          C1-S2-C5-C6 110°; C5-C6-O7-H20 3°; C5-C6-C8-O9 2°; C6-C8-O9-C10 180°; C8-O9-C10-C11 179°; hydrogen bond O7-H···O3 1.73 Å   0.54